## Acidities of CC(C)(C)Cc1ncn[nH]1 (computed, gas phase, 298.15 K, ±0.5 kcal/mol)

ion formed: atom; deprotonation enthalpy (kcal/mol)
CC(C)(C)Cc1ncn[n-]1: N; 343.5